## Reaction energies (computed, isolated molecules, 298.15 K, ±0.02 eV)

reaction: ΔH (eV) | Gibbs energy of reaction (eV)
N#CC(O)CB(O)O -> N#CC(=O)CB(O)O + [H][H]: 0.746 | 0.347
N#CC(O)CB(O)O + C -> CB(O)O + CC(O)C#N: 0.116 | -0.023
N#CC(O)CB(O)O + C -> CC#N + OCCB(O)O: -0.009 | -0.066
N#CC(O)CB(O)O -> N#CC=CB(O)O + O: 0.249 | -0.238
N#CC(O)CB(O)O + O -> NC(=O)C(O)CB(O)O: -1.065 | -0.578
N#CC(O)CB(O)O + ClCl -> N#CC(O)(Cl)CB(O)O + Cl: -1.280 | -1.253
N#CC(O)CB(O)O + ClCl -> N#CC(O)C(Cl)B(O)O + Cl: -1.210 | -1.182
OCC(CO)C(F)(F)F + C -> CC(CO)C(F)(F)F + CO: 0.227 | 0.118
OCC(CO)C(F)(F)F + ClCl -> OCC(Cl)(CO)C(F)(F)F + Cl: -1.145 | -1.101
OCC(CO)C(F)(F)F + C -> CC(CO)CO + FC(F)F: 0.322 | 0.231
OCC(CO)C(F)(F)F + ClCl -> OCC(C(O)Cl)C(F)(F)F + Cl: -1.385 | -1.352
OCC(CO)C(F)(F)F -> O=CC(CO)C(F)(F)F + [H][H]: 0.845 | 0.447
OCC(CO)C(F)(F)F -> C=C(CO)C(F)(F)F + O: 0.479 | -0.039
CN=CN(C)C + ClCl -> CN=CN(C)CCl + Cl: -1.417 | -1.398
CN=CN(C)C + ClCl -> CN(C)C=NCCl + Cl: -1.328 | -1.331
CN=CN(C)C + [H][H] -> CNCN(C)C: -0.501 | -0.108
CCC1C=CC1 + [H][H] -> CCC1CCC1: -1.413 | -1.032
CCC1C=CC1 + O -> CCC1CC(O)C1: -0.667 | -0.186
CCC1C=CC1 + BrBr -> CCC1CC(Br)C1Br: -1.561 | -1.088
CCC1C=CC1 + Cl -> CCC1CCC1Cl: -0.928 | -0.468
CCC1C=CC1 + ClCl -> ClCCC1C=CC1 + Cl: -1.250 | -1.233
CCC1C=CC1 + Br -> CCC1CC(Br)C1: -0.984 | -0.523
CCC1C=CC1 + Br -> CCC1CCC1Br: -1.007 | -0.548
CCC1C=CC1 + ClCl -> CCC1C=CC1Cl + Cl: -1.355 | -1.342
CC#CC=CC=O + O -> CC#CC=CC(O)O: -0.134 | 0.350
CC#CC=CC=O + [H][H] -> CC#CC=CCO: -0.605 | -0.241
CC#CC=CC=O + O -> CC#CCC(O)C=O: -0.279 | 0.213
CC#CC=CC=O + BrBr -> CC#CC(Br)C(Br)C=O: -0.771 | -0.289
CC#CC=CC=O + C -> C#CC + CC=CC=O: 0.294 | 0.285
CC#CC=CC=O + Cl -> CC#CC(Cl)CC=O: -0.267 | 0.185
CC#CC=CC=O + OO -> CC#CC=CC(=O)O + O: -3.764 | -3.708
CC#CC=CC=O + CN -> CC#CC=CC=NC + O: -0.256 | -0.200
CC(=O)NC=[N+]=[N-] + O -> CC(=O)O + [N-]=[N+]=CN: 0.136 | 0.078
CC(=O)NC=[N+]=[N-] + C -> CC + [N-]=[N+]=CNC=O: 0.408 | 0.386
CC(=O)NC=[N+]=[N-] + ClCl -> [N-]=[N+]=CNC(=O)CCl + Cl: -1.120 | -1.092
CC(=O)NC=[N+]=[N-] + O -> CC(=O)NCO + N#N: -2.890 | -2.845
C#CCN1CC1 + ClCl -> C#CCN1CC1Cl + Cl: -1.283 | -1.270
C#CCN1CC1 + [H][H] -> C=CCN1CC1: -1.795 | -1.418
C#CCN1CC1 + C -> C#C + CCN1CC1: 0.209 | 0.210
C#CCN1CC1 + ClCl -> C#CC(Cl)N1CC1 + Cl: -1.267 | -1.245
C#CCN1CC1 + C -> C#CC + CN1CC1: 0.085 | 0.033